**Electron affinities of radicals (calculated, isolated molecules, 298.15 K, ±0.5 kcal/mol)**

radical: anion; electron affinity (kcal/mol)
[C]#Cc1cccc(S(C)(=O)=O)c1: [C-]#Cc1cccc(S(C)(=O)=O)c1; 83.6
C#Cc1cccc(S([CH2])(=O)=O)c1: C#Cc1cccc(S([CH2-])(=O)=O)c1; 57.8
C=C(C)c1cccc(B([O])O)c1: C=C(C)c1cccc(B([O-])O)c1; 77.7
C=C(C)c1cccc([N]C(C)=O)c1: C=C(C)c1cccc([N-]C(C)=O)c1; 62.8
[CH2]C(=O)Nc1cccc(C(=C)C)c1: C=C(C)c1cccc(NC([CH2-])=O)c1; 46.0
C=CCc1cccc(C([O])=O)c1: C=CCc1cccc(C(=O)[O-])c1; 83.4